Isomers (calculated, isolated molecules, 298.15 K, machine-learned potential, ±0.5 kcal/mol):

C6H7N3O2:

isomer: ΔH relative to the lowest isomer listed (kcal/mol)
- NC(=O)c1cc(N)cc(O)n1: 0.0
- CC(=O)Nc1ccnc(O)n1: 5.8
- CC(=O)N/C=N\C(=O)CC#N: 26.4
- COc1cnc(C(N)=O)nc1: 33.9
- c1nnc2c(n1)OCCCO2: 72.1

C7H6N6O3:

- O=C(NC(=O)c1nnno1)Nc1cc[nH]c1: 0.0
- N[C@@H](OC(=O)c1cnccn1)c1nnno1: 22.4
- ONc1nonc1/C(O)=C/c1cnnnc1: 113.5

C9H16OS2:

- OC[C@@]12CCCS[C@H]1CCCS2: 0.0
- CCO[C@@]12CSCC[C@H]1CCS2: 6.6